Computed reaction enthalpies from bond strengths (gas phase, 298.15 K, bond dissociation enthalpies in kcal/mol, ±0.5 kcal/mol)

NC(=O)CC(F)(F)F + O -> OC(F)(F)F + CC(N)=O; broken C-C in NC(=O)CC(F)(F)F 95.2, O-H in O 118.6; formed C-O in OC(F)(F)F 114.6, C-H in CC(N)=O 98.5; ΔH 213.8 - 213.1 = 0.7 kcal/mol